**Bond strengths, calculated (isolated molecules, 298.15 K, ±2 kJ/mol)**

CSN1CC(N)CC1=O

{"bond": "C-S", "radicals_formed": "[CH3] + NC1CC(=O)N([S])C1", "bond_dissociation_enthalpy_kj_per_mol": 268}
{"bond": "N-S", "radicals_formed": "C[S] + NC1C[N]C(=O)C1", "bond_dissociation_enthalpy_kj_per_mol": 302}
{"bond": "C-N", "radicals_formed": "CSN1C[CH]CC1=O + [NH2]", "bond_dissociation_enthalpy_kj_per_mol": 356}
{"bond": "C-H", "radicals_formed": "[CH2]SN1CC(N)CC1=O + [H]", "bond_dissociation_enthalpy_kj_per_mol": 401}
{"bond": "C-H", "radicals_formed": "CSN1[CH]C(N)CC1=O + [H]", "bond_dissociation_enthalpy_kj_per_mol": 394}
{"bond": "C-H", "radicals_formed": "CSN1C[C](N)CC1=O + [H]", "bond_dissociation_enthalpy_kj_per_mol": 383}
{"bond": "N-H", "radicals_formed": "CSN1CC([NH])CC1=O + [H]", "bond_dissociation_enthalpy_kj_per_mol": 422}
{"bond": "C-H", "radicals_formed": "CSN1CC(N)[CH]C1=O + [H]", "bond_dissociation_enthalpy_kj_per_mol": 402}

NNc1cncnc1F

{"bond": "N-N", "radicals_formed": "[NH2] + [NH]c1cncnc1F", "bond_dissociation_enthalpy_kj_per_mol": 230}
{"bond": "C-N", "radicals_formed": "[NH]N + Fc1[c]cncn1", "bond_dissociation_enthalpy_kj_per_mol": 361}
{"bond": "C-F", "radicals_formed": "NNc1[c]ncnc1 + [F]", "bond_dissociation_enthalpy_kj_per_mol": 522}
{"bond": "N-H", "radicals_formed": "[NH]Nc1cncnc1F + [H]", "bond_dissociation_enthalpy_kj_per_mol": 338}
{"bond": "N-H", "radicals_formed": "N[N]c1cncnc1F + [H]", "bond_dissociation_enthalpy_kj_per_mol": 318}
{"bond": "C-H", "radicals_formed": "NNc1[c]ncnc1F + [H]", "bond_dissociation_enthalpy_kj_per_mol": 449}
{"bond": "C-H", "radicals_formed": "NNc1cn[c]nc1F + [H]", "bond_dissociation_enthalpy_kj_per_mol": 463}

C=Cc1cnc(S)cn1

{"bond": "C-C", "radicals_formed": "[CH]=C + Sc1cn[c]cn1", "bond_dissociation_enthalpy_kj_per_mol": 478}
{"bond": "C-S", "radicals_formed": "C=Cc1cn[c]cn1 + [SH]", "bond_dissociation_enthalpy_kj_per_mol": 356}
{"bond": "C-H", "radicals_formed": "[CH]=Cc1cnc(S)cn1 + [H]", "bond_dissociation_enthalpy_kj_per_mol": 467}
{"bond": "C-H", "radicals_formed": "C=[C]c1cnc(S)cn1 + [H]", "bond_dissociation_enthalpy_kj_per_mol": 440}
{"bond": "C-H", "radicals_formed": "C=Cc1[c]nc(S)cn1 + [H]", "bond_dissociation_enthalpy_kj_per_mol": 449}
{"bond": "S-H", "radicals_formed": "C=Cc1cnc([S])cn1 + [H]", "bond_dissociation_enthalpy_kj_per_mol": 352}
{"bond": "C-H", "radicals_formed": "C=Cc1cnc(S)[c]n1 + [H]", "bond_dissociation_enthalpy_kj_per_mol": 446}

CCCC(CN)C(N)=O

{"bond": "C-C", "radicals_formed": "[CH3] + [CH2]CC(CN)C(N)=O", "bond_dissociation_enthalpy_kj_per_mol": 372}
{"bond": "C-C", "radicals_formed": "[CH2]C + [CH2]C(CN)C(N)=O", "bond_dissociation_enthalpy_kj_per_mol": 370}
{"bond": "C-C", "radicals_formed": "[CH2]CC + NC[CH]C(N)=O", "bond_dissociation_enthalpy_kj_per_mol": 352}
{"bond": "C-C", "radicals_formed": "CCC[CH]C(N)=O + [CH2]N", "bond_dissociation_enthalpy_kj_per_mol": 325}
{"bond": "C-N", "radicals_formed": "[CH2]C(CCC)C(N)=O + [NH2]", "bond_dissociation_enthalpy_kj_per_mol": 367}
{"bond": "C-C", "radicals_formed": "CCC[CH]CN + N[C]=O", "bond_dissociation_enthalpy_kj_per_mol": 369}
{"bond": "C-N", "radicals_formed": "CCCC([C]=O)CN + [NH2]", "bond_dissociation_enthalpy_kj_per_mol": 417}
{"bond": "C-H", "radicals_formed": "[CH2]CCC(CN)C(N)=O + [H]", "bond_dissociation_enthalpy_kj_per_mol": 424}
{"bond": "C-H", "radicals_formed": "C[CH]CC(CN)C(N)=O + [H]", "bond_dissociation_enthalpy_kj_per_mol": 413}
{"bond": "C-H", "radicals_formed": "CC[CH]C(CN)C(N)=O + [H]", "bond_dissociation_enthalpy_kj_per_mol": 412}
{"bond": "C-H", "radicals_formed": "CCC[C](CN)C(N)=O + [H]", "bond_dissociation_enthalpy_kj_per_mol": 384}
{"bond": "C-H", "radicals_formed": "CCCC([CH]N)C(N)=O + [H]", "bond_dissociation_enthalpy_kj_per_mol": 389}
{"bond": "N-H", "radicals_formed": "CCCC(C[NH])C(N)=O + [H]", "bond_dissociation_enthalpy_kj_per_mol": 418}
{"bond": "N-H", "radicals_formed": "CCCC(CN)C([NH])=O + [H]", "bond_dissociation_enthalpy_kj_per_mol": 471}

O=CCOC[N+](=O)[O-]

{"bond": "C-C", "radicals_formed": "[CH]=O + [CH2]OC[N+](=O)[O-]", "bond_dissociation_enthalpy_kj_per_mol": 337}
{"bond": "C-O", "radicals_formed": "[CH2]C=O + [O]C[N+](=O)[O-]", "bond_dissociation_enthalpy_kj_per_mol": 326}
{"bond": "C-O", "radicals_formed": "[O]CC=O + [CH2][N+](=O)[O-]", "bond_dissociation_enthalpy_kj_per_mol": 361}
{"bond": "C-H", "radicals_formed": "O=[C]COC[N+](=O)[O-] + [H]", "bond_dissociation_enthalpy_kj_per_mol": 374}
{"bond": "C-H", "radicals_formed": "O=C[CH]OC[N+](=O)[O-] + [H]", "bond_dissociation_enthalpy_kj_per_mol": 358}
{"bond": "C-H", "radicals_formed": "O=CCO[CH][N+](=O)[O-] + [H]", "bond_dissociation_enthalpy_kj_per_mol": 391}
{"bond": "C-N", "radicals_formed": "[CH2]OCC=O + O=[N+][O-]", "bond_dissociation_enthalpy_kj_per_mol": 245}